Computed geometry (gas phase, Å, at the energy minimum):

25
C7H16OSi
H 1.923 -2.183 -1.256
C -0.113 -1.210 2.058
H -0.133 0.409 -2.402
Si 0.217 -1.159 0.219
H 0.550 3.330 -0.261
H -1.485 -2.824 -0.419
H -1.121 -1.780 -1.787
C 1.703 -2.214 -0.188
C 0.549 0.601 -0.275
H 0.985 1.812 -2.096
O -0.794 3.088 1.306
C -1.278 -1.792 -0.707
H 0.748 -0.848 2.622
C -0.467 2.970 -0.071
H -0.294 2.416 1.774
H 2.589 -1.865 0.345
H -2.171 -1.205 -0.489
H -1.592 1.154 -0.527
H -1.159 3.630 -0.594
C 0.285 1.099 -1.683
H -0.327 -2.224 2.397
H -0.970 -0.585 2.316
H 1.537 -3.256 0.090
H 1.407 1.075 0.195
C -0.590 1.562 -0.566
SMILES: C[Si](C)(C)[C@H]1C[C@@H]1CO

35
C14H15N5O
H 3.291 -3.460 -0.837
C -1.544 0.312 -2.455
C -2.065 0.159 -3.760
H 0.387 2.386 1.414
H 2.181 -1.021 3.234
O 1.402 -2.638 -2.217
C 1.625 -1.339 1.185
H -2.658 1.969 -1.591
H 0.054 -2.082 -3.791
H -1.461 0.683 2.320
N 3.454 -2.373 2.355
H 4.596 -3.701 1.280
N -1.473 -0.821 -4.423
C 1.943 -2.034 0.021
C -2.017 1.601 2.134
C -1.659 2.151 0.737
C 1.182 -1.910 -1.261
C 3.745 -3.034 1.231
C -1.873 1.232 -1.395
N -0.556 -1.319 -3.554
N -1.268 1.194 -0.264
H -3.068 1.441 2.362
C 3.026 -2.904 0.050
H -0.711 2.669 3.647
C 2.408 -1.546 2.315
H 0.046 -0.299 -0.522
H -1.982 3.652 2.903
H -2.451 2.816 0.373
H 0.789 -0.655 1.245
C -0.534 2.968 1.408
H -2.847 0.727 -4.236
C -0.568 -0.675 -2.380
N 0.236 -0.935 -1.295
H -0.332 3.964 1.022
C -1.295 2.823 2.744
SMILES: O=C(Nc1[nH]ncc1/C=N/C1CCC1)c1ccncc1

20
C6H9F3O2
H 0.688 3.033 0.232
H -1.249 -1.215 2.251
H -1.350 -3.145 0.757
C 2.145 0.414 -0.842
C -1.385 -2.145 0.328
C 0.128 0.976 0.238
H -1.013 2.713 -0.152
F 2.666 1.608 -1.142
C 0.007 2.365 -0.293
H -0.609 -1.338 -1.257
H -2.436 -1.884 0.167
C -0.742 -1.147 1.286
H 0.246 2.414 -1.354
H 0.302 -1.417 1.430
F 1.423 0.031 -1.900
F 3.143 -0.433 -0.680
O 1.422 0.432 0.290
O -0.693 -2.227 -0.902
C -0.857 0.249 0.761
H -1.835 0.716 0.780
SMILES: C/C(=C/CCO)OC(F)(F)F

20
C6H9F3O2
F 3.596 1.641 0.939
F 3.189 -0.331 0.189
H -1.178 1.113 -1.592
C 0.277 -0.621 -0.090
F 2.161 0.389 1.934
H -1.677 0.415 1.249
O -2.441 -0.098 0.976
C -0.229 1.553 -1.308
H 0.955 -1.158 0.557
O 1.712 1.326 -0.040
H -0.425 2.483 -0.775
C 0.559 0.635 -0.440
H -1.550 -1.892 1.513
C -0.963 -1.359 -0.496
H -0.697 -2.385 -0.756
H 0.341 1.800 -2.203
H -1.429 -0.913 -1.372
H -2.862 -1.955 0.333
C 2.641 0.751 0.742
C -1.981 -1.394 0.639
SMILES: C/C(=C\CCO)OC(F)(F)F

22
C7H10N2O2S
O 2.661 -0.230 1.404
N -0.220 -1.339 -2.038
H 1.573 1.871 0.246
H -0.215 3.564 -0.078
C -1.121 0.005 1.145
C -0.467 2.568 0.255
H -1.348 -0.988 1.505
H 1.214 -2.814 -1.944
C 0.537 1.623 0.428
H 0.248 -0.822 -2.768
H 0.153 -2.734 -0.546
C 0.701 -2.135 -1.268
H -3.146 0.705 1.186
H -0.729 -0.683 -1.461
H -2.571 2.971 0.380
O 0.895 -1.969 1.737
S 1.461 -0.886 1.002
C -1.793 2.234 0.518
C -2.119 0.959 0.968
N 1.743 -1.433 -0.506
H 2.344 -0.811 -1.027
C 0.198 0.344 0.863
SMILES: NCNS(=O)(=O)c1ccccc1

19
C5H11NOSi
H -1.563 0.344 -0.348
H 1.308 0.276 3.842
H -1.038 0.600 3.457
H 0.495 1.859 -2.605
H 0.061 -1.999 2.205
C -0.064 -1.076 0.251
H 1.701 -2.045 0.585
Si 0.277 0.445 2.799
H 0.571 1.661 2.020
H -0.398 1.001 -3.880
C 0.265 -1.058 1.703
N 1.336 -1.103 0.661
C -0.377 1.241 -2.822
H 0.046 1.021 -0.170
H -1.258 1.820 -2.547
C -0.298 -0.020 -2.005
O -0.094 -1.102 -2.509
C -0.499 0.140 -0.510
H -0.472 -2.004 -0.126
SMILES: CC(=O)C[C@H]1N[C@H]1[SiH3]